## Conformers (calculated, gas phase, atoms numbered as in the SMILES, hydrogens last, ±0.4 kJ/mol)

### C=C(C)CCCC(C)=O

conformer	shape	energy above the lowest (kJ/mol)
1	C1-C2-C4-C5 107°; C2-C4-C5-C6 -61°; C4-C5-C6-C7 84°; C5-C6-C7-C8 -153°	0.00
2	C1-C2-C4-C5 116°; C2-C4-C5-C6 -54°; C4-C5-C6-C7 -65°; C5-C6-C7-C8 164°	0.65
3	C1-C2-C4-C5 -118°; C2-C4-C5-C6 60°; C4-C5-C6-C7 180°; C5-C6-C7-C8 -179°	3.15
4	C1-C2-C4-C5 -113°; C2-C4-C5-C6 -178°; C4-C5-C6-C7 72°; C5-C6-C7-C8 -169°	3.82
5	C1-C2-C4-C5 0°; C2-C4-C5-C6 180°; C4-C5-C6-C7 -180°; C5-C6-C7-C8 180°	4.94

### C=C(C)CCC[C@H]1CO1

conformer	shape	energy above the lowest (kJ/mol)
1	C1-C2-C4-C5 -118°; C2-C4-C5-C6 59°; C4-C5-C6-C7 176°; C5-C6-C7-C8 -142°	0.00
2	C1-C2-C4-C5 121°; C2-C4-C5-C6 -56°; C4-C5-C6-C7 -61°; C5-C6-C7-C8 -138°	0.48
3	C1-C2-C4-C5 -111°; C2-C4-C5-C6 65°; C4-C5-C6-C7 69°; C5-C6-C7-C8 -150°	0.54
4	C1-C2-C4-C5 1°; C2-C4-C5-C6 178°; C4-C5-C6-C7 179°; C5-C6-C7-C8 -145°	1.19
5	C1-C2-C4-C5 -113°; C2-C4-C5-C6 177°; C4-C5-C6-C7 180°; C5-C6-C7-C8 -144°	1.25